# Computed isomers (isolated molecules, 298.15 K, from a machine-learned potential, ±0.012 eV)

## C5H10OSi

{"isomer": "OC1=CCC[C@H]1[SiH3]", "relative_enthalpy_ev": 0.000}
{"isomer": "CC(=O)[C@H]1C[C@@H]1[SiH3]", "relative_enthalpy_ev": 0.211}
{"isomer": "O=C[C@H]1CC[C@H]1[SiH3]", "relative_enthalpy_ev": 0.626}
{"isomer": "O/C=C\\[C@H]1C[C@@H]1[SiH3]", "relative_enthalpy_ev": 0.938}
{"isomer": "OCC1=C[C@H]([SiH3])C1", "relative_enthalpy_ev": 1.223}
{"isomer": "COC1=C[C@H]([SiH3])C1", "relative_enthalpy_ev": 1.357}
{"isomer": "[SiH3][C@H]1C[C@@H]1[C@H]1CO1", "relative_enthalpy_ev": 1.571}
{"isomer": "COCC1=C[C@H]1[SiH3]", "relative_enthalpy_ev": 2.745}

## C8H13NO3

{"isomer": "C=C(CO/C=C\\NC(C)=O)OC", "relative_enthalpy_ev": 0.000}
{"isomer": "C=C(CO/C=C/NC(C)=O)OC", "relative_enthalpy_ev": 0.167}